Calculated reaction enthalpies from bond strengths (isolated molecules, 298.15 K, bond dissociation enthalpies in kJ/mol, ±2 kJ/mol)

C=CC1CC1C1CC1 + Br → C=CBr + C1CC1C1CC1: ΔH 36 kJ/mol
  broken: C-C in C=CC1CC1C1CC1 458, Br-H in Br 365
  formed: C-Br in C=CBr 334, C-H in C1CC1C1CC1 453